# Reaction thermochemistry, computed (isolated molecules, 298.15 K, machine-learned potential, ±2 kJ/mol)

reaction	heat of reaction (kJ/mol)	ΔG (kJ/mol)
COC1CC=CC(=O)C1 + hydrogen bromide (Br) → COC1CCC(Br)C(=O)C1	-55.5	-8.6
NC1CC=CC(=O)C1 + hydrogen bromide (Br) → NC1CC(=O)CC(Br)C1	-59.5	-13.8